# Computed conformers of Nc1nsc2c1[C@H](C(F)F)C2 (gas phase, atoms numbered as in the SMILES, hydrogens last, ±0.1 kcal/mol)

conformer,shape,relative energy (kcal/mol)
1,H12-N1-C2-N3 -19°; C6-C7-C8-F9 -52°,0.00
2,H12-N1-C2-N3 -147°; C6-C7-C8-F9 -169°,1.11